## Geometry, calculated (isolated molecules, Å, at the energy minimum)

45
C15H25N4P
H -2.2489 -1.3496 0.0717
H -3.0854 0.7924 2.0861
C 3.6581 0.3304 -5.4356
H 3.4874 2.3049 -2.7085
H -2.6736 -4.1154 3.8078
H 2.0725 0.4929 0.5374
C -2.4547 -0.3146 0.3604
C 0.7885 2.2764 -3.1459
C 1.8724 1.5783 -3.9251
H -3.6705 -0.8548 2.0690
C -0.1268 -2.6003 4.1197
H -0.4718 -2.0437 4.9937
N 1.0558 2.2108 -1.7135
C -1.6305 -0.6263 2.7786
H -0.1724 1.8373 -3.4236
H -3.6749 -2.9832 2.9115
H 1.3104 0.1756 -1.6917
C 3.2201 1.7167 -3.5740
C 0.7263 0.9172 -1.1438
H -0.0307 -3.6523 4.3875
H 0.5102 2.9204 -1.2399
H -1.4586 1.5608 0.4121
C -0.0496 0.0625 0.9655
C -1.2250 0.5275 0.1159
C -2.8084 -3.0617 3.5655
C 1.0739 0.8880 0.3609
H 0.8609 -2.2418 3.8349
H -1.9259 -0.4081 3.8112
H -3.0039 -2.5093 4.4870
C 4.1451 1.0711 -4.3579
H 0.1199 -0.9943 0.7265
H 0.4701 -0.1162 3.0676
H -3.2972 0.0366 -0.2366
P -1.2979 -2.4577 2.7096
N 1.4695 0.8448 -4.9606
H -0.8092 -0.3542 -1.6686
H 4.3233 -0.2054 -6.0986
N -0.7119 0.5641 -1.2530
C -0.3699 0.1917 2.4425
H 0.7740 3.3277 -3.4394
H -0.5624 1.2458 2.6722
N 2.3682 0.2185 -5.7262
H 1.0453 1.9083 0.7548
H 5.2058 1.1254 -4.1600
C -2.7976 -0.2375 1.8529

Structure: CP(C)[C@@H]1CC[C@@H]2N[C@@H](NCc3cccnn3)C[C@H]2C1

45
C15H25N4P
H -1.8563 0.9205 -1.9891
H 0.3924 0.3048 4.6987
C 1.7694 -0.0208 0.6732
H 0.9692 -1.8799 3.3403
H -0.7484 -2.3212 3.2951
C 0.0534 -1.8249 2.7479
C 0.3669 2.6065 0.5460
N -0.5627 0.6033 -3.5651
H -2.5838 0.2086 -3.4203
C 1.1341 2.1557 1.7950
H -1.3761 -4.7344 -0.9791
H -0.7524 1.5644 4.1906
H -2.4875 -0.6527 -0.2549
H 1.7814 -1.1088 0.7591
H 2.4200 0.0814 -2.0434
H 1.0603 -1.0359 -2.1687
C 0.6287 1.0239 -2.8347
C 1.3379 -0.0141 -1.9191
H 2.8093 0.2963 0.5396
H 0.2011 -2.3630 1.8126
C -0.5364 0.4979 4.1580
C -1.4778 -3.6978 -1.2690
C -1.7029 0.1822 -2.7748
C -1.6360 -1.2018 -2.1625
H -0.6844 2.3170 0.6113
H 0.6946 2.6048 2.6872
C 0.9817 1.9380 -0.6668
P -0.4466 -0.0862 2.4176
C 0.9503 0.4272 -0.5195
N -1.1331 -2.1605 -2.9402
H 1.8832 0.3975 2.7876
C -2.0169 -2.7471 -0.4039
H 0.4035 3.6946 0.4629
N 0.2757 2.1207 -1.9257
H -0.3195 -0.1243 -4.2260
H -1.3521 -0.0202 4.6616
H 0.4110 3.0267 -2.3483
H 2.0397 2.2477 -0.7319
H -0.0944 0.1546 -0.3412
H -2.3427 -3.0207 0.5895
C -2.1014 -1.4552 -0.8686
H 1.3283 1.3462 -3.6107
H 2.1581 2.5375 1.7329
N -1.0503 -3.4147 -2.4961
C 1.2112 0.6260 1.9527

Structure: CP(C)[C@@H]1CC[C@@H]2N[C@H](NCc3cccnn3)C[C@H]2C1

45
C15H25N4P
C -2.6153 -0.3539 -0.0359
C -1.8137 -4.2089 1.4742
H -4.7605 -3.9775 1.0514
C 4.0244 4.8276 2.0895
H -0.0499 -0.5011 0.7907
H 1.5831 0.9712 0.3271
H -1.8689 -3.7549 2.4660
C -0.9114 -0.4514 -1.9103
H -0.2824 -2.4835 -1.5092
H -4.9191 -2.3309 0.4531
H 2.2333 2.9286 -1.7230
P -2.6401 -3.1682 0.2035
C 1.8621 2.6737 -0.7253
N 2.8282 5.2394 1.6866
H 5.6109 3.3704 1.9852
C -0.0970 -1.4806 -1.1234
C 4.6361 3.6639 1.6237
H 0.8368 3.0463 -0.6492
C 3.9465 2.9214 0.6952
H -4.1816 -2.6229 2.0425
H -0.4529 1.5388 -2.2191
H 4.3256 2.0008 0.2769
H -3.6855 -0.3553 0.1766
H -0.8288 -0.6990 -2.9791
N -0.2012 0.7882 -1.5908
H -2.2995 -5.1838 1.5050
C 1.3357 -1.0182 -1.4044
H 0.1302 -2.2424 0.8747
C 1.2431 0.5096 -1.5988
N 1.9777 1.2291 -0.5723
C -1.9164 -1.5197 0.6714
H 4.5034 5.4638 2.8206
C -0.4174 -1.4422 0.3718
H -2.0624 -1.4153 1.7526
H -2.8340 0.4984 -2.0069
H -2.2112 0.5776 0.3669
C 2.6915 3.3969 0.2999
N 2.1571 4.5148 0.7891
H -0.7687 -4.3685 1.2138
C -2.3868 -0.3843 -1.5434
H 1.7152 -1.4820 -2.3141
C -4.2772 -3.0012 1.0225
H 2.0267 -1.2618 -0.5980
H 1.6981 0.8028 -2.5509
H -2.8838 -1.2556 -1.9763

Structure: CP(C)[C@@H]1CC[C@H]2N[C@@H](NCc3cccnn3)C[C@H]2C1

45
C15H25N4P
C -3.3056 1.1698 -3.0876
H 4.0494 -0.8225 4.5803
H 1.7097 0.9971 -1.1357
H 3.1490 2.6915 2.9410
C -3.3904 2.4819 -2.6931
H 0.3761 1.5603 1.5588
H 1.6648 -2.0318 1.7903
H 2.9134 -0.0491 1.0272
C -0.9556 -1.9358 -1.6805
H 0.2929 -0.5472 -2.5181
N -3.4299 1.7728 -0.4021
N -0.4980 -0.5378 -1.8816
C -3.1856 -1.2825 -2.3992
H 0.2092 -1.0699 2.0223
H 4.1559 1.8528 4.1133
C 1.1171 -1.1645 1.4167
H 4.3580 1.5134 2.3837
H -3.2426 0.8859 -4.1290
H 0.2749 1.9876 -0.8560
C 0.7358 -1.3447 -0.0409
H -0.9179 -2.6873 0.3614
N -3.3524 0.4988 -0.7939
H -2.6166 -1.7372 -0.5271
H -3.4062 3.2967 -3.4021
C 1.2625 1.3311 0.9587
C -0.0180 -0.1283 -0.5630
C 0.8282 1.1185 -0.4963
C -3.4419 2.7306 -1.3203
H 0.3189 -3.4148 -0.6535
H -2.7818 -1.4128 -3.4038
H 4.2629 -1.0864 2.8392
H -0.9058 0.0238 0.0653
C -0.2014 -2.4837 -0.4373
C -3.2723 0.1953 -2.0856
C 3.5259 -0.9910 3.6394
H -3.4999 3.7372 -0.9304
C 1.9674 0.1078 1.5633
P 2.3722 0.4111 3.3450
N -2.3852 -2.0498 -1.4629
H -4.2006 -1.6870 -2.4026
C 3.6300 1.7412 3.1653
H 1.6582 -1.4219 -0.6319
H -0.7179 -2.4948 -2.5872
H 1.9178 2.2011 1.0191
H 2.9755 -1.9256 3.7312

Structure: CP(C)[C@@H]1CC[C@H]2N[C@H](NCc3cccnn3)C[C@@H]2C1

34
C10H21N2P
H 0.2091 2.7050 1.0688
C -3.5463 -0.5833 0.9719
H -1.4995 -3.6471 0.2027
H -3.2391 -3.4351 0.3385
C 0.5651 -1.4330 0.6685
H 1.4080 1.4811 1.4067
C 0.7637 1.5476 -0.6314
H 3.3549 2.5610 -2.3380
C 1.7985 -0.7505 0.0584
H 0.3819 -2.3582 0.1190
H -3.6182 0.2906 1.6161
H -1.5868 1.2612 1.2116
H 2.3564 -0.2130 0.8279
C -2.3015 -2.9140 0.1455
C 0.4846 1.6706 0.8557
C -0.6347 0.7463 1.3514
N 2.7031 0.6298 -1.7650
H -4.4446 -1.1811 1.1252
H 3.4606 0.6335 -1.0890
H 2.2742 2.8669 -0.3279
N 1.6454 2.6306 -1.0894
P -2.0876 -1.6086 1.4240
C -0.7270 -0.6104 0.6467
H -3.5143 -0.2601 -0.0708
H -0.5250 0.5883 2.4278
C 1.4762 0.2096 -1.0726
H -1.0142 -0.4397 -0.3979
H -0.1791 1.6334 -1.1787
H 1.8369 2.0049 -3.0631
H -2.3340 -2.4954 -0.8627
H 0.8392 -0.2984 -1.8015
H 0.7856 -1.7274 1.6979
H 2.4732 -1.5175 -0.3259
C 2.4351 2.0125 -2.1504

Structure: CP(C)[C@@H]1CC[C@@H]2NCN[C@@H]2CC1

31
C10H19OP
C 1.9846 -0.3348 0.5356
H 2.5123 -1.4276 -1.2461
C 3.0993 0.9705 2.0593
C -2.5604 -0.9741 -2.5502
H -1.1452 0.9437 1.2190
C 0.3603 -1.1978 -1.0861
C -0.4281 0.1876 0.8949
H -4.4570 0.2760 -0.6441
H 1.1026 1.5687 0.3252
H -3.6016 -1.1673 -2.8068
H 3.5495 1.9501 1.9041
H -1.9588 -1.7670 -2.9904
H 1.2901 0.3281 3.0952
H 1.3015 2.0528 2.7138
H -3.4161 0.7275 0.6997
C 1.5887 1.0680 2.3508
H -0.6835 0.6832 -1.1809
H -3.0922 1.3737 -0.9240
H 0.2598 -2.1468 -0.5494
H 3.6383 0.4633 2.8605
O 3.2490 0.2283 0.8376
C -0.7051 -0.2230 -0.5611
P -2.3893 -0.9778 -0.7190
C 1.7933 -0.6766 -0.9177
H 1.9486 0.2213 -1.5203
H -2.2627 -0.0162 -2.9816
C -3.4275 0.4981 -0.3643
H -0.5530 -0.6799 1.5521
H 1.8356 -1.2477 1.1358
C 0.9915 0.7101 0.9973
H 0.1754 -1.4143 -2.1387

Structure: CP(C)[C@@H]1CC[C@H]2OCC[C@@H]2C1